Heats of reaction, calculated (gas phase, 298.15 K, ±3 kJ/mol)

reaction: heat of reaction (kJ/mol), ΔG (kJ/mol)
- CCCN(C)[N+](=O)[O-] + ClCl (chlorine) → CCC(Cl)N(C)[N+](=O)[O-] + Cl (hydrogen chloride): -128, -125
- CSC1CN1C(N)=O + O (water) → CSC1CN1C(=O)O + N (ammonia): 9, 11
- COCCSCCCO + ClCl (chlorine) → COCC(Cl)SCCCO + Cl (hydrogen chloride): -112, -113